# Bond dissociation enthalpy by substituent (calculated, gas phase, 298.15 K, machine-learned potential, ±2 kJ/mol)

substituent,molecule,product,bond dissociation enthalpy (kJ/mol)
chloromethyl,NC(O)(CCCl)OC(F)(F)F,[NH]C(O)(CCCl)OC(F)(F)F + [H],438.2
silyl,NC(O)(C[SiH3])OC(F)(F)F,[NH]C(O)(C[SiH3])OC(F)(F)F + [H],438.7
H,CC(N)(O)OC(F)(F)F,CC([NH])(O)OC(F)(F)F + [H],440.1
hydroxymethyl,NC(O)(CCO)OC(F)(F)F,[NH]C(O)(CCO)OC(F)(F)F + [H],444.2
phenyl,NC(O)(Cc1ccccc1)OC(F)(F)F,[NH]C(O)(Cc1ccccc1)OC(F)(F)F + [H],444.8
formyl,NC(O)(CC=O)OC(F)(F)F,[NH]C(O)(CC=O)OC(F)(F)F + [H],445.3

substituent,molecule,product,bond dissociation enthalpy (kJ/mol)
carbamoyl,NC(=O)CC#CCCO,NC(=O)CC#C[CH]CO + [H],373.8
bromo,OCCC#CCBr,OC[CH]C#CCBr + [H],376.7
tert-butyl,CC(C)(C)CC#CCCO,CC(C)(C)CC#C[CH]CO + [H],376.8
amino,NCC#CCCO,NCC#C[CH]CO + [H],377.3
methyl,CCC#CCCO,CCC#C[CH]CO + [H],377.5
ethyl,CCCC#CCCO,CCCC#C[CH]CO + [H],377.6
methoxy,COCC#CCCO,COCC#C[CH]CO + [H],377.8
mercapto,OCCC#CCS,OC[CH]C#CCS + [H],377.8
benzyl,OCCC#CCCc1ccccc1,OC[CH]C#CCCc1ccccc1 + [H],377.9
dimethylamino,CN(C)CC#CCCO,CN(C)CC#C[CH]CO + [H],378.1
methylsulfonyl,CS(=O)(=O)CC#CCCO,CS(=O)(=O)CC#C[CH]CO + [H],378.1
acetamido,CC(=O)NCC#CCCO,CC(=O)NCC#C[CH]CO + [H],378.6
vinyl,C=CCC#CCCO,C=CCC#C[CH]CO + [H],379.0
acetoxy,CC(=O)OCC#CCCO,CC(=O)OCC#C[CH]CO + [H],379.0
fluoro,OCCC#CCF,OC[CH]C#CCF + [H],379.1
acetyl,CC(=O)CC#CCCO,CC(=O)CC#C[CH]CO + [H],379.9
trifluoromethyl,OCCC#CCC(F)(F)F,OC[CH]C#CCC(F)(F)F + [H],380.5
cyclopropyl,OCCC#CCC1CC1,OC[CH]C#CCC1CC1 + [H],380.6
carboxy,O=C(O)CC#CCCO,O=C(O)CC#C[CH]CO + [H],380.6
cyano,N#CCC#CCCO,N#CCC#C[CH]CO + [H],381.2

substituent,molecule,product,bond dissociation enthalpy (kJ/mol)
dimethylamino,CN(C)c1cccc(C(=O)O)c1,CN(C)c1[c]ccc(C(=O)O)c1 + [H],465.7
tert-butyl,CC(C)(C)c1cccc(C(=O)O)c1,CC(C)(C)c1[c]ccc(C(=O)O)c1 + [H],466.3
carbamoyl,NC(=O)c1cccc(C(=O)O)c1,NC(=O)c1[c]ccc(C(=O)O)c1 + [H],467.5
vinyl,C=Cc1cccc(C(=O)O)c1,C=Cc1[c]ccc(C(=O)O)c1 + [H],469.8
acetyl,CC(=O)c1cccc(C(=O)O)c1,CC(=O)c1[c]ccc(C(=O)O)c1 + [H],471.0
ethyl,CCc1cccc(C(=O)O)c1,CCc1[c]ccc(C(=O)O)c1 + [H],471.2
phenyl,O=C(O)c1cccc(-c2ccccc2)c1,O=C(O)c1cc[c]c(-c2ccccc2)c1 + [H],471.3
benzyl,O=C(O)c1cccc(Cc2ccccc2)c1,O=C(O)c1cc[c]c(Cc2ccccc2)c1 + [H],472.5
amino,Nc1cccc(C(=O)O)c1,Nc1[c]ccc(C(=O)O)c1 + [H],474.0
methoxy,COc1cccc(C(=O)O)c1,COc1[c]ccc(C(=O)O)c1 + [H],474.3
hydroxymethyl,O=C(O)c1cccc(CO)c1,O=C(O)c1cc[c]c(CO)c1 + [H],474.4
methylthio,CSc1cccc(C(=O)O)c1,CSc1[c]ccc(C(=O)O)c1 + [H],474.5
mercapto,O=C(O)c1cccc(S)c1,O=C(O)c1cc[c]c(S)c1 + [H],474.8
acetoxy,CC(=O)Oc1cccc(C(=O)O)c1,CC(=O)Oc1[c]ccc(C(=O)O)c1 + [H],475.8
ethynyl,C#Cc1cccc(C(=O)O)c1,C#Cc1[c]ccc(C(=O)O)c1 + [H],477.6
carboxy,O=C(O)c1cccc(C(=O)O)c1,O=C(O)c1[c]ccc(C(=O)O)c1 + [H],477.7
bromo,O=C(O)c1cccc(Br)c1,O=C(O)c1cc[c]c(Br)c1 + [H],477.8
trifluoromethyl,O=C(O)c1cccc(C(F)(F)F)c1,O=C(O)c1cc[c]c(C(F)(F)F)c1 + [H],478.2
methylsulfonyl,CS(=O)(=O)c1cccc(C(=O)O)c1,CS(=O)(=O)c1[c]ccc(C(=O)O)c1 + [H],479.7
fluoro,O=C(O)c1cccc(F)c1,O=C(O)c1cc[c]c(F)c1 + [H],482.7